**Computed vibrations of CC(C)OC(=O)C1(S[C@@H](C(N)=O)c2nnnn2CN)CC1, C11H18N6O3S (gas phase, harmonic)**

Harmonic vibrations (cm^-1): 18, 32, 56, 60, 62, 74, 90, 109, 110, 119, 148, 161, 174, 197, 218, 246, 249, 264, 286, 295, 302, 329, 357, 372, 397, 426, 431, 447, 478, 480, 487, 516, 607, 621, 679, 702, 724, 733, 751, 765, 789, 794, 815, 850, 861, 895, 902, 915, 939, 942, 959, 961, 980, 992, 1027, 1070, 1106, 1114, 1137, 1143, 1144, 1180, 1181, 1184, 1200, 1201, 1215, 1245, 1249, 1268, 1276, 1314, 1344, 1377, 1393, 1397, 1403, 1408, 1417, 1427, 1462, 1482, 1491, 1494, 1496, 1504, 1505, 1518, 1558, 1646, 1655, 1745, 1763, 3046, 3049, 3093, 3111, 3112, 3124, 3134, 3137, 3142, 3161, 3163, 3179, 3256, 3266, 3516, 3545, 3646, 3694
Zero-point energy: 821.1 kJ/mol
Entropy at 298.15 K (vibrations below 60 cm^-1 counted as 60): 643.3 J/(mol K)
Rotational constants (GHz): 0.539, 0.170, 0.158